## Calculated enthalpies of homolysis of COC(=O)c1cnc(CN)nc1 (isolated molecules, 298.15 K, ±0.5 kcal/mol)

| bond | radicals formed | enthalpy of homolysis (kcal/mol) |
| --- | --- | --- |
| C-C | CO[C]=O + NCc1nc[c]cn1 | 108.6 |
| C-H | COC(=O)c1[c]nc(CN)nc1 + hydrogen atom ([H]) | 107.2 |
| C-O | methoxy radical (C[O]) + NCc1ncc([C]=O)cn1 | 101.5 |
| N-H | COC(=O)c1cnc(C[NH])nc1 + hydrogen atom ([H]) | 100.1 |
| C-H | [CH2]OC(=O)c1cnc(CN)nc1 + hydrogen atom ([H]) | 99.6 |
| C-C | COC(=O)c1cn[c]nc1 + [CH2]N | 95.5 |
| C-O | methyl radical ([CH3]) + NCc1ncc(C([O])=O)cn1 | 89.5 |
| C-N | [CH2]c1ncc(C(=O)OC)cn1 + amino radical ([NH2]) | 75.7 |
| C-H | COC(=O)c1cnc([CH]N)nc1 + hydrogen atom ([H]) | 73.8 |